Calculated bond lengths and angles (isolated molecules, atoms numbered as in the SMILES, hydrogens last):

**N[C@@H]1CC[C@H](/C=N/c2ccc3ccccc3c2)C1**

| bond | length (Å) |
| --- | --- |
| N1-C2 | 1.465 |
| C2-C3 | 1.525 |
| C3-C4 | 1.531 |
| C4-C5 | 1.552 |
| C5-C6 | 1.492 |
| C6=N7 | 1.273 |
| N7-C8 | 1.411 |
| C8:C9 | 1.418 |
| C9:C10 | 1.368 |
| C10:C11 | 1.418 |
| C11:C12 | 1.415 |
| C12:C13 | 1.372 |
| C13:C14 | 1.412 |
| C14:C15 | 1.371 |
| C15:C16 | 1.417 |
| C16:C17 | 1.417 |
| C5-C18 | 1.550 |
| C18-C2 | 1.526 |
| C17:C8 | 1.375 |
| C16:C11 | 1.419 |

| angle | value (degrees) |
| --- | --- |
| N1-C2-C3 | 108.9 |
| N1-C2-C18 | 108.9 |
| C3-C2-C18 | 102.4 |
| C2-C3-C4 | 103.7 |
| C3-C4-C5 | 105.4 |
| C4-C5-C6 | 110.7 |
| C4-C5-C18 | 105.0 |
| C6-C5-C18 | 112.1 |
| C5-C6-N7 | 122.0 |
| C6-N7-C8 | 117.8 |
| N7-C8-C9 | 117.2 |
| N7-C8-C17 | 122.9 |
| C9-C8-C17 | 119.8 |
| C8-C9-C10 | 120.5 |

**C#C[SiH2]Cc1ccc([N+](=O)[O-])cc1**

| bond | length (Å) |
| --- | --- |
| C1#C2 | 1.212 |
| C2-Si3 | 1.823 |
| Si3-C4 | 1.879 |
| C4-C5 | 1.499 |
| C5:C6 | 1.397 |
| C6:C7 | 1.387 |
| C7:C8 | 1.386 |
| C8-N9 | 1.466 |
| N9=O10 | 1.223 |
| N9-O11 | 1.223 |
| C8:C12 | 1.386 |
| C12:C13 | 1.387 |
| C13:C5 | 1.397 |

| angle | value (degrees) |
| --- | --- |
| C1-C2-Si3 | 178.6 |
| C2-Si3-C4 | 109.0 |
| Si3-C4-C5 | 111.6 |
| C4-C5-C6 | 120.6 |
| C4-C5-C13 | 120.6 |
| C6-C5-C13 | 118.7 |
| C5-C6-C7 | 121.1 |
| C6-C7-C8 | 118.5 |
| C7-C8-N9 | 119.0 |
| C7-C8-C12 | 122.1 |
| N9-C8-C12 | 119.0 |
| C8-N9-O10 | 117.6 |
| C8-N9-O11 | 117.7 |
| O10-N9-O11 | 124.7 |